Computed conformers of C=Cc1ncccc1S(C)(=O)=O (isolated molecules, atoms numbered as in the SMILES, hydrogens last, ±0.1 kcal/mol)

conformer  shape                                 ΔE (kcal/mol)
1          C1-C2-C3-N4 -16°; C7-C8-S9-C10 110°   0.00
2          C1-C2-C3-N4 140°; C7-C8-S9-C10 122°   3.42
3          C1-C2-C3-N4 1°; C7-C8-S9-C10 0°       4.01
4          C1-C2-C3-N4 -139°; C7-C8-S9-C10 -19°  7.30